Distorted molecules, computed positions (Å), relaxed positions (Å), forces (kJ/mol/Å, ±0.9) and work on the way back, half of force times distance (kJ/mol). Atoms in the order of the SMILES, hydrogens last

CC(C)/C=C\C=C/N(C)C

atom x y z x0 y0 z0 Fx Fy Fz work
C1 0.375 -3.704 -0.180 0.352 -3.667 -0.248 27.8 132.3 -63.2 4.3
C2 -0.464 -2.480 -0.823 -0.405 -2.431 -0.733 249.8 137.1 841.2 48.6
C3 -1.607 -2.801 -1.486 -1.718 -2.841 -1.401 -945.4 348.3 541.9 68.5
C4 -0.832 -1.528 0.418 -0.672 -1.508 0.417 251.3 408.6 -47.4 24.2
C5 -0.370 -0.116 0.570 -0.331 -0.211 0.531 -84.1 -488.4 -262.3 26.7
C6 0.353 0.666 -0.476 0.346 0.570 -0.491 -595.4 -1469.9 -84.6 73.3
C7 0.806 1.755 -0.413 0.842 1.830 -0.473 633.4 1360.6 -357.7 73.2
N8 0.856 2.768 0.455 0.985 2.764 0.533 57.0 189.2 471.4 21.7
C9 0.866 4.152 0.093 0.923 4.150 0.113 215.3 -31.3 208.6 8.3
C10 0.457 2.651 1.905 0.434 2.522 1.845 -20.0 -405.6 -159.1 31.2
H11 1.418 -3.418 0.285 1.299 -3.391 0.211 -217.5 -18.6 -87.1 15.9
H12 -0.282 -4.159 0.610 -0.239 -4.206 0.495 76.1 4.3 -93.4 6.9
H13 0.583 -4.323 -1.074 0.553 -4.348 -1.075 -11.8 -44.2 86.0 0.7
H14 0.082 -1.896 -1.403 0.214 -1.924 -1.474 314.5 221.2 -246.2 26.4
H15 -2.330 -1.888 -1.852 -2.257 -1.970 -1.772 200.8 -230.6 68.9 19.5
H16 -2.271 -3.461 -0.660 -2.362 -3.357 -0.687 94.2 168.7 -196.1 7.1
H17 -1.404 -3.466 -2.082 -1.534 -3.517 -2.236 132.2 -627.0 -712.8 62.3
H18 -1.318 -1.939 1.305 -1.207 -1.959 1.249 -2.3 -12.4 -37.9 1.1
H19 -0.608 0.352 1.458 -0.617 0.281 1.448 -55.0 70.0 165.5 -3.1
H20 0.376 0.047 -1.432 0.482 0.080 -1.445 47.4 120.7 118.6 3.7
H21 1.359 2.246 -1.374 1.259 2.188 -1.407 -131.8 -152.6 158.4 8.4
H22 -0.106 4.495 -0.020 -0.106 4.494 -0.040 -175.1 114.6 -6.4 0.0
H23 1.485 4.741 0.875 1.387 4.779 0.871 -129.1 -76.5 -110.5 5.1
H24 1.392 4.243 -0.788 1.469 4.273 -0.819 95.3 42.0 -214.0 7.6
H25 -0.660 2.546 1.855 -0.663 2.515 1.849 81.1 34.4 93.9 -0.9
H26 0.852 3.318 2.675 0.772 3.312 2.513 -7.2 48.7 -90.2 7.4
H27 0.903 1.606 2.152 0.794 1.573 2.229 -101.6 156.4 14.2 3.5

Sum of the work: 551.5 kJ/mol. Energy above the relaxed shape: 535.8 kJ/mol

C#C[C@H]1CC[C@@H](CO)C1=O

atom x y z x0 y0 z0 Fx Fy Fz work
C1 -1.751 1.108 2.412 -1.742 1.074 2.452 -34.5 43.3 47.5 0.1
C2 -1.141 0.188 1.952 -1.119 0.175 1.945 104.0 -132.7 -87.6 2.3
C3 -0.363 -0.893 1.290 -0.364 -0.883 1.277 7.2 43.1 60.1 -0.2
C4 -1.101 -1.480 0.106 -1.119 -1.451 0.067 -183.8 167.9 -78.1 5.6
C5 -0.839 -0.475 -1.042 -0.799 -0.463 -1.060 174.0 -83.7 -26.9 3.2
C6 0.671 -0.165 -0.854 0.684 -0.155 -0.868 50.5 26.2 -43.3 0.8
C7 1.154 1.197 -1.407 1.166 1.185 -1.407 8.8 -42.1 51.1 0.3
O8 2.548 1.359 -1.304 2.562 1.337 -1.285 63.6 -33.1 176.1 2.5
C9 0.905 -0.264 0.650 0.886 -0.250 0.635 100.9 62.9 79.0 -1.1
O10 1.898 0.134 1.267 1.858 0.133 1.241 -165.7 -71.7 -106.6 4.7
H11 -2.271 1.850 2.946 -2.287 1.856 2.919 -21.3 33.7 5.5 0.2
H12 -0.079 -1.649 2.023 -0.061 -1.635 2.005 4.5 12.3 7.8 0.1
H13 -2.193 -1.549 0.241 -2.184 -1.557 0.258 49.4 -15.9 31.5 0.6
H14 -0.743 -2.419 -0.186 -0.714 -2.434 -0.176 67.3 -137.5 -16.2 1.9
H15 -0.997 -0.872 -2.061 -1.020 -0.866 -2.046 -23.4 13.1 60.5 0.8
H16 -1.387 0.430 -0.899 -1.386 0.448 -0.927 -54.4 54.6 5.7 0.4
H17 1.321 -0.939 -1.332 1.295 -0.946 -1.316 -52.5 33.6 30.2 0.8
H18 0.619 2.005 -0.901 0.631 1.990 -0.890 -6.7 3.3 8.8 0.0
H19 0.953 1.269 -2.460 0.932 1.260 -2.468 -32.7 -6.2 -43.6 0.5
H20 2.806 1.183 -0.349 2.777 1.181 -0.359 -55.3 28.9 -161.5 1.6

Sum of the work: 25.0 kJ/mol. Energy above the relaxed shape: 25.6 kJ/mol